Conformers (computed, isolated molecules, atoms numbered as in the SMILES, hydrogens last, from a machine-learned potential, ±0.1 kcal/mol)

NCc1ccc(-c2ccc(C(F)(F)F)cc2)s1

conformer: shape | relative energy (kcal/mol)
- 1: H18-N1-C2-C3 55°; N1-C2-C3-C4 -103°; C5-C6-C7-C8 -25°; C9-C10-C11-F12 163° | 0.00
- 2: H18-N1-C2-C3 62°; N1-C2-C3-C4 101°; C5-C6-C7-C8 -23°; C9-C10-C11-F12 74° | 0.00
- 3: H18-N1-C2-C3 -59°; N1-C2-C3-C4 0°; C5-C6-C7-C8 155°; C9-C10-C11-F12 86° | 0.48
- 4: H18-N1-C2-C3 67°; N1-C2-C3-C4 25°; C5-C6-C7-C8 156°; C9-C10-C11-F12 23° | 0.49

NCc1ccc(-c2ccc(Cl)cc2)s1

- 1: H15-N1-C2-C3 66°; N1-C2-C3-C4 -143°; C5-C6-C7-C8 -153° | 0.00
- 2: H15-N1-C2-C3 -177°; N1-C2-C3-C4 -141°; C5-C6-C7-C8 -27° | 0.00
- 3: H15-N1-C2-C3 -55°; N1-C2-C3-C4 99°; C5-C6-C7-C8 -26° | 0.11
- 4: H15-N1-C2-C3 52°; N1-C2-C3-C4 -114°; C5-C6-C7-C8 152° | 0.15

NCc1ccc(-c2cccs2)s1

- 1: H13-N1-C2-C3 -54°; N1-C2-C3-C4 106°; C5-C6-C7-C8 170° | 0.00
- 2: H13-N1-C2-C3 54°; N1-C2-C3-C4 -103°; C5-C6-C7-C8 -30° | 0.43
- 3: H13-N1-C2-C3 66°; N1-C2-C3-C4 24°; C5-C6-C7-C8 -166° | 0.69
- 4: H13-N1-C2-C3 67°; N1-C2-C3-C4 27°; C5-C6-C7-C8 -30° | 1.12